**Conformers (calculated, isolated molecules, atoms numbered as in the SMILES, hydrogens last, ±0.1 kcal/mol)**

CC(C)(C)[C@H](CCl)CCC(N)=O:

conformer: shape | relative energy (kcal/mol)
- 1: C1-C2-C5-C6 85°; C2-C5-C6-Cl7 -73°; C2-C5-C8-C9 -171°; C5-C8-C9-C10 61°; C8-C9-C10-N11 -148° | 0.00
- 2: C1-C2-C5-C6 -54°; C2-C5-C6-Cl7 -81°; C2-C5-C8-C9 -178°; C5-C8-C9-C10 60°; C8-C9-C10-N11 -150° | 0.14
- 3: C1-C2-C5-C6 55°; C2-C5-C6-Cl7 141°; C2-C5-C8-C9 -173°; C5-C8-C9-C10 66°; C8-C9-C10-N11 -152° | 0.15
- 4: C1-C2-C5-C6 72°; C2-C5-C6-Cl7 93°; C2-C5-C8-C9 -156°; C5-C8-C9-C10 70°; C8-C9-C10-N11 -140° | 0.75
- 5: C1-C2-C5-C6 58°; C2-C5-C6-Cl7 167°; C2-C5-C8-C9 -105°; C5-C8-C9-C10 170°; C8-C9-C10-N11 138° | 0.90

CCO[C@H](Cc1nnon1)O[C@H](C)CCC[C@@H]1NC[C@H]1B(O)O:

- 1: C1-C2-O3-C4 171°; C2-O3-C4-C5 63°; O3-C4-C5-C6 53°; C4-C5-C6-N7 -88°; O3-C4-O11-C12 -64°; hydrogen bond O23-H···N18 2.12 Å | 0.00
- 2: C1-C2-O3-C4 77°; C2-O3-C4-C5 -122°; O3-C4-C5-C6 180°; C4-C5-C6-N7 104°; O3-C4-O11-C12 -72°; hydrogen bond O22-H···N18 2.13 Å | 2.76
- 3: C1-C2-O3-C4 78°; C2-O3-C4-C5 -125°; O3-C4-C5-C6 -175°; C4-C5-C6-N7 -57°; O3-C4-O11-C12 -58° | 3.51
- 4: C1-C2-O3-C4 171°; C2-O3-C4-C5 -170°; O3-C4-C5-C6 63°; C4-C5-C6-N7 -104°; O3-C4-O11-C12 -167° | 5.09
- 5: C1-C2-O3-C4 84°; C2-O3-C4-C5 -137°; O3-C4-C5-C6 64°; C4-C5-C6-N7 65°; O3-C4-O11-C12 -72° | 6.27

CCO[C@H](Cc1nnon1)O[C@@H](C)CCC[C@H]1NC[C@H]1B(O)O:

- 1: C1-C2-O3-C4 176°; C2-O3-C4-C5 -172°; O3-C4-C5-C6 72°; C4-C5-C6-N7 61°; O3-C4-O11-C12 -119° | 0.00
- 2: C1-C2-O3-C4 -173°; C2-O3-C4-C5 -162°; O3-C4-C5-C6 59°; C4-C5-C6-N7 -109°; O3-C4-O11-C12 58° | 1.54
- 3: C1-C2-O3-C4 87°; C2-O3-C4-C5 -159°; O3-C4-C5-C6 178°; C4-C5-C6-N7 -61°; O3-C4-O11-C12 55° | 1.87
- 4: C1-C2-O3-C4 -178°; C2-O3-C4-C5 -108°; O3-C4-C5-C6 63°; C4-C5-C6-N7 69°; O3-C4-O11-C12 -65° | 2.37
- 5: C1-C2-O3-C4 82°; C2-O3-C4-C5 -168°; O3-C4-C5-C6 65°; C4-C5-C6-N7 -116°; O3-C4-O11-C12 -150° | 5.74

C=C[C@]1(OC(F)(F)F)CCSC1:

- 1: C1-C2-C3-O4 -135°; C2-C3-O4-C5 53°; C3-O4-C5-F6 166° | 0.00
- 2: C1-C2-C3-O4 8°; C2-C3-O4-C5 86°; C3-O4-C5-F6 -41° | 0.91
- 3: C1-C2-C3-O4 -138°; C2-C3-O4-C5 77°; C3-O4-C5-F6 -162° | 1.22
- 4: C1-C2-C3-O4 119°; C2-C3-O4-C5 -84°; C3-O4-C5-F6 -77° | 2.16
- 5: C1-C2-C3-O4 -139°; C2-C3-O4-C5 156°; C3-O4-C5-F6 169° | 2.41

C=C[C@H](N)OC/C=C/c1ccc(Cl)cc1:

- 1: C1-C2-C3-N4 -125°; C2-C3-N4-H20 -178°; C2-C3-O5-C6 -69°; C3-O5-C6-C7 -66°; O5-C6-C7-C8 126° | 0.00
- 2: C1-C2-C3-N4 111°; C2-C3-N4-H20 -179°; C2-C3-O5-C6 -81°; C3-O5-C6-C7 -179°; O5-C6-C7-C8 -124° | 0.26
- 3: C1-C2-C3-N4 110°; C2-C3-N4-H20 -179°; C2-C3-O5-C6 -80°; C3-O5-C6-C7 178°; O5-C6-C7-C8 122° | 0.58
- 4: C1-C2-C3-N4 -126°; C2-C3-N4-H20 -176°; C2-C3-O5-C6 -71°; C3-O5-C6-C7 -172°; O5-C6-C7-C8 -124° | 0.58
- 5: C1-C2-C3-N4 -128°; C2-C3-N4-H20 -176°; C2-C3-O5-C6 -73°; C3-O5-C6-C7 -179°; O5-C6-C7-C8 125° | 0.73

C=C[C@H](N)OC/C=C\c1ccc(Cl)cc1:

- 1: C1-C2-C3-N4 -130°; C2-C3-N4-H20 -177°; C2-C3-O5-C6 -74°; C3-O5-C6-C7 -175°; O5-C6-C7-C8 -98° | 0.00
- 2: C1-C2-C3-N4 113°; C2-C3-N4-H20 -61°; C2-C3-O5-C6 -82°; C3-O5-C6-C7 -78°; O5-C6-C7-C8 133° | 0.33
- 3: C1-C2-C3-N4 -125°; C2-C3-N4-H20 -58°; C2-C3-O5-C6 -70°; C3-O5-C6-C7 -178°; O5-C6-C7-C8 96° | 0.35
- 4: C1-C2-C3-N4 -129°; C2-C3-N4-H20 -180°; C2-C3-O5-C6 -75°; C3-O5-C6-C7 -70°; O5-C6-C7-C8 -19° | 0.85
- 5: C1-C2-C3-N4 -9°; C2-C3-N4-H20 -58°; C2-C3-O5-C6 65°; C3-O5-C6-C7 99°; O5-C6-C7-C8 -124° | 1.23